Calculated forces (±0.009 eV/Å), one bond to hydrogen stretched or pressed. Atoms in the order of the SMILES, hydrogens last

molecule                       bond     relaxed length (Å)  length (Å)  force on H, away from its neighbour (eV/Å)  energy above the relaxed shape (eV)
C#CCC/C(O)=C/C(F)F             C3–H12   1.090               1.416       -4.389                                      0.977
CO/C=N/COC                     C3–H11   1.084               1.193       -2.783                                      0.168
CC(C)(C)[C@H](O)C(=O)CN        C4–H19   1.091               1.004       3.632                                       0.143
C=CC/C=N\OC(=O)Cc1ccc(C#N)cc1  C11–H26  1.081               1.298       -4.173                                      0.552